Conformers, computed (gas phase, atoms numbered as in the SMILES, hydrogens last, from a machine-learned potential, ±0.1 kcal/mol)

**N[C@H]1C[C@@H](C(F)(F)F)C[C@@H]1C(F)F**

conformer: shape | relative energy (kcal/mol)
1: H14-N1-C2-C3 -48°; C3-C4-C5-F6 -60°; C9-C10-C11-F12 -56° | 0.00
2: H14-N1-C2-C3 167°; C3-C4-C5-F6 63°; C9-C10-C11-F12 58° | 1.09
3: H14-N1-C2-C3 56°; C3-C4-C5-F6 59°; C9-C10-C11-F12 -62° | 1.43
4: H14-N1-C2-C3 -47°; C3-C4-C5-F6 58°; C9-C10-C11-F12 -57° | 2.18

**CC(=O)[C@H]1NCC[C@H](S[C@@H]2CCCCN2)O1**

1: C1-C2-C4-N5 169°; C7-C8-S9-C10 -175°; C8-S9-C10-C11 -47°; C2 on C4 equatorial; S9 on C8 axial; S9 on C10 equatorial | 0.00
2: C1-C2-C4-N5 178°; C7-C8-S9-C10 -178°; C8-S9-C10-C11 -133°; hydrogen bond N5-H···O3 2.14 Å | 3.10
3: C1-C2-C4-N5 171°; C7-C8-S9-C10 -82°; C8-S9-C10-C11 -167° | 3.30
4: C1-C2-C4-N5 57°; C7-C8-S9-C10 68°; C8-S9-C10-C11 179°; C2 on C4 equatorial; S9 on C8 axial; S9 on C10 equatorial | 3.31
5: C1-C2-C4-N5 -147°; C7-C8-S9-C10 -64°; C8-S9-C10-C11 -154° | 5.80

**CC(=O)[C@H]1NCC[C@@H](S[C@@H]2CCCCN2)O1**

1: C1-C2-C4-N5 171°; C7-C8-S9-C10 -173°; C8-S9-C10-C11 -174°; C2 on C4 equatorial; S9 on C8 equatorial; S9 on C10 axial | 0.00
2: C1-C2-C4-N5 -139°; C7-C8-S9-C10 62°; C8-S9-C10-C11 -108°; C2 on C4 equatorial; S9 on C8 equatorial; S9 on C10 equatorial | 1.99
3: C1-C2-C4-N5 56°; C7-C8-S9-C10 68°; C8-S9-C10-C11 -163°; hydrogen bond N15-H···O16 2.20 Å | 4.87
4: C1-C2-C4-N5 177°; C7-C8-S9-C10 76°; C8-S9-C10-C11 -147° | 5.79
5: C1-C2-C4-N5 175°; C7-C8-S9-C10 -156°; C8-S9-C10-C11 -60° | 6.45

**CS[C@H]1CC[C@H](C(C)(C)CN(C)C)[C@H](Cl)C1**

1: C1-S2-C3-C4 166°; C5-C6-C7-C8 -167°; C6-C7-C10-N11 58°; C7-C10-N11-C12 112°; S2 on C3 equatorial; C7 on C6 equatorial; Cl15 on C14 axial | 0.00
2: C1-S2-C3-C4 -63°; C5-C6-C7-C8 -167°; C6-C7-C10-N11 59°; C7-C10-N11-C12 111°; S2 on C3 equatorial; C7 on C6 equatorial; Cl15 on C14 axial | 0.65
3: C1-S2-C3-C4 67°; C5-C6-C7-C8 70°; C6-C7-C10-N11 -51°; C7-C10-N11-C12 -89°; S2 on C3 equatorial; C7 on C6 equatorial; Cl15 on C14 axial | 1.00
4: C1-S2-C3-C4 70°; C5-C6-C7-C8 -164°; C6-C7-C10-N11 -178°; C7-C10-N11-C12 111°; S2 on C3 equatorial; C7 on C6 equatorial; Cl15 on C14 axial | 1.40
5: C1-S2-C3-C4 -63°; C5-C6-C7-C8 -45°; C6-C7-C10-N11 -52°; C7-C10-N11-C12 150°; S2 on C3 equatorial; C7 on C6 equatorial; Cl15 on C14 axial | 1.47